Tautomers, computed (isolated molecules, 298.15 K, ±0.5 kcal/mol)

tautomer A	tautomer B	ΔH (A to B) (kcal/mol)	ΔG (A to B) (kcal/mol)
CN(C)COC(=O)CN(C)C	CN(C)C=C(O)OCN(C)C	21.0	21.3